## Calculated electron affinities of radicals (isolated molecules, 298.15 K, machine-learned potential, ±2 kJ/mol)

radical: anion; electron affinity (kJ/mol)
- C=CC(Br)SC=CB([O])O: C=CC(Br)SC=CB([O-])O; 305
- [C]#CCC=CSC(F)C=C: [C-]#CCC=CSC(F)C=C; 307
- [C]#CCC=CSC(C=C)c1ccc(F)cc1: [C-]#CCC=CSC(C=C)c1ccc(F)cc1; 314